Computed electron affinities of radicals (isolated molecules, 298.15 K, ±0.5 kcal/mol)

{"radical": "O=C(Cc1ccc([N+](=O)[O-])cc1)[C](O)CO", "anion": "O=C(Cc1ccc([N+](=O)[O-])cc1)[C-](O)CO", "electron_affinity_kcal_per_mol": 51.7}
{"radical": "[CH2]C(=O)C(CF)CC=O", "anion": "[CH2-]C(=O)C(CF)CC=O", "electron_affinity_kcal_per_mol": 53.9}
{"radical": "CC(=O)[C](CF)CC=O", "anion": "CC(=O)[C-](CF)CC=O", "electron_affinity_kcal_per_mol": 58.1}
{"radical": "CC(=O)C([CH]C=O)CF", "anion": "CC(=O)C([CH-]C=O)CF", "electron_affinity_kcal_per_mol": 58.4}
{"radical": "COC(=O)c1cc(C[O])[nH]n1", "anion": "COC(=O)c1cc(C[O-])[nH]n1", "electron_affinity_kcal_per_mol": 65.3}
{"radical": "O=C([CH]c1ccc([N+](=O)[O-])cc1)C(O)CO", "anion": "O=C([CH-]c1ccc([N+](=O)[O-])cc1)C(O)CO", "electron_affinity_kcal_per_mol": 75.8}
{"radical": "[O]CC(O)C(=O)Cc1ccc([N+](=O)[O-])cc1", "anion": "O=C(Cc1ccc([N+](=O)[O-])cc1)C(O)C[O-]", "electron_affinity_kcal_per_mol": 77.3}
{"radical": "[O]C(CO)C(=O)Cc1ccc([N+](=O)[O-])cc1", "anion": "O=C(Cc1ccc([N+](=O)[O-])cc1)C([O-])CO", "electron_affinity_kcal_per_mol": 79.7}
{"radical": "COC(=O)C1=N[N]C(CO)=C1", "anion": "COC(=O)c1cc(CO)[n-]n1", "electron_affinity_kcal_per_mol": 85.6}